Proton affinities of C#Cc1cc2cccc(C=O)c2[nH]1, computed (gas phase, 298.15 K, machine-learned potential, ±0.02 eV):

ion formed: atom; proton affinity (eV)
- C#Cc1cc2cccc(C=[OH+])c2[nH]1: O; 8.732